Calculated enthalpies of isomers (gas phase, 298.15 K):

C9H12O (±0.2 kcal/mol):

isomer              enthalpy above the lowest of these (kcal/mol)
CC#C/C=C(\CO)C1CC1  0.0
CC#C/C=C(/CO)C1CC1  0.6

C16H27N3O (±0.9 kcal/mol):

isomer                                              enthalpy above the lowest of these (kcal/mol)
COc1n[nH]cc1[C@@H](N)C[C@@H]1CC[C@H]2CCCC[C@@H]2C1  0.0
C[C@]1(NCC2CCCC2)CC[C@H](Cc2ncno2)CC1               15.0
C[C@@H]1CCNCN1C#CNC(=O)CCC1CCCCC1                   33.8
CN(c1ccn[nH]1)[C@@H]1CC[C@H]2CCCCCC[C@@H]2OC1       31.2
NNc1ccccc1[C@@H](CO)C[C@@H]1CCCCCCN1                29.0

C14H28N6O3 (±0.3 kcal/mol):

isomer                                                      enthalpy above the lowest of these (kcal/mol)
NN[C@@H]1C[C@H]([N+](=O)[O-])[C@H](C(=O)NC2CCCNCCC2)CCN1    2.9
NN[C@@H]1C[C@H]([N+](=O)[O-])[C@@H](C(=O)NC2CCCNCCC2)CCN1   0.9
NN[C@@H]1C[C@@H]([N+](=O)[O-])[C@H](C(=O)NC2CCCNCCC2)CCN1   1.5
NN[C@@H]1C[C@@H]([N+](=O)[O-])[C@@H](C(=O)NC2CCCNCCC2)CCN1  0.0

C8H14O3 (±0.5 kcal/mol):

isomer                        enthalpy above the lowest of these (kcal/mol)
CO[C@@](O)(CC1CC1)[C@@H]1CO1  9.2
CC#CC[C@@](O)(COC)OC          10.0
C=CC[C@@](O)(C[C@@H]1CO1)OC   1.0
CC#CC[C@@](O)(CCO)OC          0.0
C#CCC[C@@](O)(COC)OC          14.4